**Geometry and vibrations (computed, gas phase, Å, at the energy minimum)**

CC(=O)N[C@@H](O)/C=C/OC(F)(F)F, C6H8F3NO3:

Harmonic vibrations (cm^-1): 16, 26, 45, 61, 73, 111, 130, 192, 222, 255, 285, 378, 430, 443, 452, 468, 526, 544, 599, 617, 626, 684, 700, 725, 833, 912, 947, 950, 993, 1017, 1063, 1103, 1166, 1172, 1216, 1236, 1265, 1274, 1306, 1326, 1359, 1395, 1412, 1444, 1482, 1496, 1538, 1735, 1752, 3047, 3061, 3146, 3154, 3200, 3242, 3636, 3770
Zero-point energy: 94.7 kcal/mol
Entropy at 298.15 K (vibrations below 60 cm^-1 counted as 60): 493.9 J/(mol K)
Rotational constants (GHz): 2.406, 0.260, 0.252

21
CC(=O)N[C@@H](O)/C=C/OC(F)(F)F
C -0.721 0.582 0.763
H 0.070 -0.829 2.137
C -0.787 -0.337 -0.412
H -0.477 -2.168 -0.813
H 1.665 -0.602 -3.981
F 1.494 0.148 4.043
H 1.350 1.073 -3.482
F -0.485 -0.458 4.599
C -0.013 -0.425 -2.698
F 0.193 1.535 5.055
O -0.705 -1.417 -2.875
N -0.028 0.237 -1.509
H -1.816 -0.425 -0.767
C -0.272 0.175 1.940
H 0.716 0.878 -1.296
O -0.309 -1.606 -0.048
C 0.890 0.130 -3.767
C 0.235 0.572 4.158
H 0.305 0.271 -4.672
H -1.064 1.599 0.627
O -0.241 1.067 2.998

CC(=O)N[C@@H](O)/C=C\OC(F)(F)F, C6H8F3NO3:

Harmonic vibrations (cm^-1): 15, 18, 34, 54, 76, 112, 128, 173, 193, 277, 368, 372, 406, 432, 458, 483, 572, 578, 588, 618, 628, 642, 708, 750, 758, 899, 933, 975, 1004, 1043, 1063, 1097, 1110, 1137, 1215, 1235, 1269, 1274, 1294, 1325, 1394, 1399, 1410, 1460, 1481, 1498, 1548, 1727, 1740, 3056, 3061, 3148, 3150, 3215, 3235, 3656, 3751
Zero-point energy: 94.7 kcal/mol
Entropy at 298.15 K (vibrations below 60 cm^-1 counted as 60): 493.4 J/(mol K)
Rotational constants (GHz): 1.393, 0.358, 0.321

21
CC(=O)N[C@@H](O)/C=C\OC(F)(F)F
H -1.498 3.652 -1.466
O 1.017 -1.248 1.388
H 0.522 1.092 -0.922
C 1.299 -1.728 0.119
F 3.087 -1.407 2.187
C 0.488 -1.434 -0.886
H 2.197 -2.318 0.025
C -1.016 3.161 -0.624
N -0.420 0.799 -0.732
H -1.260 -0.831 0.197
F 1.736 -3.044 2.487
O -1.593 -0.938 -1.824
H -2.402 -0.432 -1.674
H -1.388 3.620 0.288
O -2.585 1.356 -0.522
F 1.401 -1.176 3.507
C -0.756 -0.616 -0.747
C -1.418 1.710 -0.620
H 0.726 -1.804 -1.872
C 1.804 -1.718 2.379
H 0.060 3.303 -0.687

CC[C@@](O)(C#N)C(C)(C)C, C8H15NO:

Harmonic vibrations (cm^-1): 66, 89, 146, 161, 206, 228, 236, 257, 267, 298, 316, 330, 352, 369, 378, 436, 453, 479, 577, 597, 674, 796, 832, 952, 957, 961, 966, 984, 1011, 1046, 1057, 1097, 1148, 1184, 1260, 1271, 1281, 1317, 1352, 1392, 1404, 1407, 1422, 1434, 1482, 1493, 1498, 1500, 1508, 1515, 1519, 1522, 1532, 2277, 3031, 3040, 3042, 3051, 3070, 3106, 3111, 3113, 3117, 3118, 3125, 3128, 3130, 3145, 3832
Zero-point energy: 137.9 kcal/mol
Entropy at 298.15 K (vibrations below 60 cm^-1 counted as 60): 440.1 J/(mol K)
Rotational constants (GHz): 1.675, 1.160, 0.978

25
CC[C@@](O)(C#N)C(C)(C)C
C -1.134 0.146 1.627
C -0.631 -0.841 -1.304
H -1.604 1.114 1.454
H 0.155 -0.452 -3.278
H 0.762 2.151 1.316
C 0.869 -1.302 1.258
H 1.098 -1.369 2.322
H 0.192 -2.120 1.015
C 0.242 0.060 0.965
C -0.809 -0.576 -2.792
C 1.134 1.154 1.557
H 1.152 1.059 2.642
H -1.806 -0.634 1.272
C -0.549 1.565 -0.830
C 0.132 0.268 -0.577
H 1.895 1.064 -0.851
H -1.399 0.323 -2.965
H -1.602 -0.972 -0.827
H 1.794 -1.437 0.700
H 2.166 1.065 1.214
H -0.061 -1.758 -1.157
N -1.065 2.584 -1.017
H -1.020 0.016 2.703
H -1.325 -1.412 -3.260
O 1.414 0.304 -1.187